Reaction enthalpies from bond strengths, calculated (isolated molecules, 298.15 K, bond dissociation enthalpies in kcal/mol, machine-learned potential, ±0.6 kcal/mol):

O=C(CO)Nc1cccc(C(F)(F)F)c1 + ammonia (N) → NNc1cccc(C(F)(F)F)c1 + O=CCO: ΔH 46.8 kcal/mol
  broken: N-C in O=C(CO)Nc1cccc(C(F)(F)F)c1 86.6, N-H in ammonia (N) 107.2
  formed: N-N in NNc1cccc(C(F)(F)F)c1 55.5, C-H in O=CCO 91.5

CSCc1ccc(N)cc1 + hydrogen chloride (Cl) → Nc1ccc(CSCCl)cc1 + hydrogen ([H][H]): ΔH 15.2 kcal/mol
  broken: C-H in CSCc1ccc(N)cc1 94.0, Cl-H in hydrogen chloride (Cl) 103.0
  formed: C-Cl in Nc1ccc(CSCCl)cc1 77.7, H-H in hydrogen ([H][H]) 104.1